**Geometry, calculated (isolated molecules, Å, at the energy minimum)**

28
C7H16FN3O
H 0.95 -2.99 -2.53
C 1.62 -0.65 -0.20
N -1.88 0.26 0.24
H 0.19 -0.46 1.37
H 1.86 -1.67 -2.75
C 1.12 1.46 1.16
C 0.77 -1.59 -1.05
N 1.53 -2.31 -2.05
H -1.24 -1.19 -1.89
F 0.14 0.03 -2.68
H 1.83 1.21 1.95
C -0.34 -0.67 -1.56
H -0.54 1.34 -0.89
H -2.70 -1.08 1.46
O -0.86 1.71 2.60
H -1.42 1.18 2.02
H 0.29 -2.32 -0.39
H -0.52 2.84 0.91
C 0.58 0.16 0.57
C 0.04 2.38 1.73
H -2.75 -1.54 -0.11
N -2.17 -1.09 0.60
H 0.50 3.18 2.30
H 1.67 2.01 0.40
H 2.21 -0.01 -0.86
C -0.58 0.35 -0.43
H 2.31 -1.19 0.45
H -2.60 0.64 -0.36

Structure: NN[C@H]1[C@H](CCO)C[C@H](N)[C@@H]1F